**Calculated torsional energies (isolated molecules, the rest relaxed at each angle, atoms numbered as in the SMILES, hydrogens last, machine-learned potential, ±0.1 kcal/mol)**

C=C(C#CC)/C=C/C(C)(C)C

| C6-C7-C8-C9 angle (degrees) | torsional energy (kcal/mol) |
| --- | --- |
| 0 | 0.0 |
| 30 | 1.0 |
| 60 | 2.0 |
| 90 | 1.1 |
| 120 | 0.0 |
| 150 | 1.0 |
| 180 | 2.0 |
| 210 | 1.0 |
| 240 | 0.0 |
| 270 | 1.1 |
| 300 | 2.0 |
| 330 | 1.0 |

O=CN1C[C@@H]1c1ccco1

| C4-C5-C6-C7 angle (degrees) | torsional energy (kcal/mol) |
| --- | --- |
| 0 | 1.5 |
| 30 | 1.9 |
| 60 | 4.4 |
| 90 | 6.0 |
| 120 | 2.1 |
| 150 | 0.1 |
| 180 | 0.4 |
| 210 | 2.3 |
| 240 | 2.0 |
| 270 | 1.8 |
| 300 | 1.9 |
| 330 | 2.1 |

C[P@@H]c1ccc([N+](=O)[O-])cc1

| C5-C6-N7-O8 angle (degrees) | torsional energy (kcal/mol) |
| --- | --- |
| 0 | 0.0 |
| 30 | 0.9 |
| 60 | 3.7 |
| 90 | 5.4 |
| 120 | 3.6 |
| 150 | 0.9 |
| 180 | 0.0 |
| 210 | 0.9 |
| 240 | 3.6 |
| 270 | 5.6 |
| 300 | 3.6 |
| 330 | 0.9 |

CO[C@@H]1CC[C@@H](CC#N)C1=O

| C5-C6-C7-C8 angle (degrees) | torsional energy (kcal/mol) |
| --- | --- |
| 0 | 3.8 |
| 30 | 0.9 |
| 60 | 0.2 |
| 90 | 3.6 |
| 120 | 6.2 |
| 150 | 4.8 |
| 180 | 3.1 |
| 210 | 3.7 |
| 240 | 4.3 |
| 270 | 1.7 |
| 300 | 0.6 |
| 330 | 3.1 |